Conformers of C=CCCC(=O)NCNC(C)=O, computed (isolated molecules, atoms numbered as in the SMILES, hydrogens last, ±0.4 kJ/mol)

| conformer | shape | ΔE (kJ/mol) |
| --- | --- | --- |
| 1 | C1-C2-C3-C4 117°; C2-C3-C4-C5 65°; C3-C4-C5-O6 32°; C4-C5-N7-C8 -170°; C5-N7-C8-N9 69° | 0.0 |
| 2 | C1-C2-C3-C4 -108°; C2-C3-C4-C5 68°; C3-C4-C5-O6 48°; C4-C5-N7-C8 -173°; C5-N7-C8-N9 69° | 0.4 |
| 3 | C1-C2-C3-C4 -128°; C2-C3-C4-C5 71°; C3-C4-C5-O6 166°; C4-C5-N7-C8 -173°; C5-N7-C8-N9 67° | 1.7 |
| 4 | C1-C2-C3-C4 0°; C2-C3-C4-C5 72°; C3-C4-C5-O6 36°; C4-C5-N7-C8 -170°; C5-N7-C8-N9 68° | 1.8 |
| 5 | C1-C2-C3-C4 0°; C2-C3-C4-C5 -180°; C3-C4-C5-O6 11°; C4-C5-N7-C8 -171°; C5-N7-C8-N9 68° | 2.4 |